Conformers, calculated (gas phase, atoms numbered as in the SMILES, hydrogens last, from a machine-learned potential, ±0.4 kJ/mol)

CC(=O)O[C@H]1CC[C@@H](C2CC2)CC1

conformer	shape	energy above the lowest (kJ/mol)
1	C1-C2-O4-C5 -179°; C2-O4-C5-C6 81°; C7-C8-C9-C10 -154°; O4 on C5 axial; C9 on C8 equatorial	0.00
2	C1-C2-O4-C5 -179°; C2-O4-C5-C6 81°; C7-C8-C9-C10 77°; O4 on C5 axial; C9 on C8 equatorial	6.88
3	C1-C2-O4-C5 180°; C2-O4-C5-C6 -64°; C7-C8-C9-C10 -83°; O4 on C5 equatorial; C9 on C8 axial	13.15
4	C1-C2-O4-C5 -179°; C2-O4-C5-C6 82°; C7-C8-C9-C10 0°; O4 on C5 equatorial; C9 on C8 axial	16.24

CC(=O)O[C@H]1CC[C@H](C2CC2)CC1

conformer	shape	energy above the lowest (kJ/mol)
1	C1-C2-O4-C5 179°; C2-O4-C5-C6 157°; C7-C8-C9-C10 83°; O4 on C5 equatorial; C9 on C8 equatorial	0.00
2	C1-C2-O4-C5 -179°; C2-O4-C5-C6 81°; C7-C8-C9-C10 -46°; O4 on C5 equatorial; C9 on C8 equatorial	7.00
3	C1-C2-O4-C5 179°; C2-O4-C5-C6 82°; C7-C8-C9-C10 -154°; O4 on C5 equatorial; C9 on C8 equatorial	7.33
4	C1-C2-O4-C5 178°; C2-O4-C5-C6 -64°; C7-C8-C9-C10 82°; O4 on C5 equatorial; C9 on C8 equatorial	11.46
5	C1-C2-O4-C5 -179°; C2-O4-C5-C6 79°; C7-C8-C9-C10 152°	25.24

CC(=O)O[C@H]1CC[C@H]([C@@H]2CO2)CC1

conformer	shape	energy above the lowest (kJ/mol)
1	C1-C2-O4-C5 180°; C2-O4-C5-C6 157°; C7-C8-C9-C10 143°; O4 on C5 equatorial; C9 on C8 equatorial	0.00
2	C1-C2-O4-C5 -179°; C2-O4-C5-C6 81°; C7-C8-C9-C10 18°; O4 on C5 equatorial; C9 on C8 equatorial	3.54
3	C1-C2-O4-C5 -180°; C2-O4-C5-C6 82°; C7-C8-C9-C10 -99°; O4 on C5 equatorial; C9 on C8 equatorial	3.74
4	C1-C2-O4-C5 -178°; C2-O4-C5-C6 158°; C7-C8-C9-C10 20°; O4 on C5 equatorial; C9 on C8 equatorial	3.99
5	C1-C2-O4-C5 -179°; C2-O4-C5-C6 -64°; C7-C8-C9-C10 143°; O4 on C5 equatorial; C9 on C8 equatorial	11.38

CC(=O)O[C@H]1CC[C@@H](CC#N)CC1

conformer	shape	energy above the lowest (kJ/mol)
1	C1-C2-O4-C5 -179°; C2-O4-C5-C6 80°; C7-C8-C9-C10 62°; O4 on C5 axial; C9 on C8 equatorial	0.00
2	C1-C2-O4-C5 -179°; C2-O4-C5-C6 158°; C7-C8-C9-C10 -61°; O4 on C5 axial; C9 on C8 equatorial	0.17
3	C1-C2-O4-C5 180°; C2-O4-C5-C6 158°; C7-C8-C9-C10 -176°; O4 on C5 axial; C9 on C8 equatorial	0.40
4	C1-C2-O4-C5 180°; C2-O4-C5-C6 159°; C7-C8-C9-C10 -65°	24.45
5	C1-C2-O4-C5 -179°; C2-O4-C5-C6 77°; C7-C8-C9-C10 58°	25.46

CC(=O)O[C@H]1CC[C@H](CC(=O)O)CC1

conformer	shape	energy above the lowest (kJ/mol)
1	C1-C2-O4-C5 -179°; C2-O4-C5-C6 82°; C7-C8-C9-C10 168°; C8-C9-C10-O11 -15°; C9-C10-O12-H26 178°; O4 on C5 equatorial; C9 on C8 equatorial	0.00
2	C1-C2-O4-C5 -179°; C2-O4-C5-C6 82°; C7-C8-C9-C10 69°; C8-C9-C10-O11 17°; C9-C10-O12-H26 -178°; O4 on C5 equatorial; C9 on C8 equatorial	0.26
3	C1-C2-O4-C5 -180°; C2-O4-C5-C6 82°; C7-C8-C9-C10 179°; C8-C9-C10-O11 116°; C9-C10-O12-H26 180°; O4 on C5 equatorial; C9 on C8 equatorial	2.41
4	C1-C2-O4-C5 -180°; C2-O4-C5-C6 81°; C7-C8-C9-C10 58°; C8-C9-C10-O11 -118°; C9-C10-O12-H26 -180°; O4 on C5 equatorial; C9 on C8 equatorial	2.78
5	C1-C2-O4-C5 -179°; C2-O4-C5-C6 81°; C7-C8-C9-C10 70°; C8-C9-C10-O11 15°; C9-C10-O12-H26 -178°; O4 on C5 axial; C9 on C8 axial	8.53

CC(=O)O[C@H]1CC[C@@H](CN)CC1

conformer	shape	energy above the lowest (kJ/mol)
1	C1-C2-O4-C5 179°; C2-O4-C5-C6 158°; C7-C8-C9-N10 -175°; C8-C9-N10-H24 69°; O4 on C5 axial; C9 on C8 equatorial	0.00
2	C1-C2-O4-C5 180°; C2-O4-C5-C6 157°; C7-C8-C9-N10 -175°; C8-C9-N10-H24 -62°; O4 on C5 axial; C9 on C8 equatorial	0.03
3	C1-C2-O4-C5 179°; C2-O4-C5-C6 158°; C7-C8-C9-N10 62°; C8-C9-N10-H24 169°; O4 on C5 axial; C9 on C8 equatorial	2.05
4	C1-C2-O4-C5 -180°; C2-O4-C5-C6 83°; C7-C8-C9-N10 62°; C8-C9-N10-H24 -59°; O4 on C5 axial; C9 on C8 equatorial	2.11
5	C1-C2-O4-C5 180°; C2-O4-C5-C6 157°; C7-C8-C9-N10 -60°; C8-C9-N10-H24 -67°; O4 on C5 equatorial; C9 on C8 axial	3.53